**Heats of reaction (computed, isolated molecules, 298.15 K, ±2 to 5 kJ/mol)**

reaction	type	reaction enthalpy (kJ/mol)	Gibbs energy of reaction (kJ/mol)
C[Si](C)(C)c1ccccc1S(=O)(=O)Nc1nnon1 + nitric acid (O[N+](=O)[O-]) → C[Si](C)(C)c1cc([N+](=O)[O-])ccc1S(=O)(=O)Nc1nnon1 + water (O)	nitration of the aromatic ring with nitric acid	-118	-112
C[Si](C)(C)c1ccccc1S(=O)(=O)Nc1nnon1 + chlorine (ClCl) → C[Si](C)(C)c1ccc(Cl)cc1S(=O)(=O)Nc1nnon1 + hydrogen chloride (Cl)	chlorination of the aromatic ring	-118	-116
C[Si](C)(C)c1ccccc1S(=O)(=O)Nc1nnon1 + chlorine (ClCl) → C[Si](C)(CCl)c1ccccc1S(=O)(=O)Nc1nnon1 + hydrogen chloride (Cl)	chlorination of a saturated carbon	-110	-107
C[Si](C)(C)c1ccccc1S(=O)(=O)Nc1nnon1 + nitric acid (O[N+](=O)[O-]) → C[Si](C)(C)c1ccc([N+](=O)[O-])cc1S(=O)(=O)Nc1nnon1 + water (O)	nitration of the aromatic ring with nitric acid	-115	-109
C[Si](C)(C)c1ccccc1S(=O)(=O)Nc1nnon1 + chlorine (ClCl) → C[Si](C)(C)c1cc(Cl)ccc1S(=O)(=O)Nc1nnon1 + hydrogen chloride (Cl)	chlorination of the aromatic ring	-122	-119
CCC(O)=CC(C)=O + methane (C) → ethane (CC) + CCC(O)=CC=O	exchange of groups with methane	42	41
CCC(O)=CC(C)=O + bromine (BrBr) → CCC(O)(Br)C(Br)C(C)=O	addition of bromine to the C=C bond	-66	-15
CCC(O)=CC(C)=O + hydrogen ([H][H]) → CCC(O)CC(C)=O	hydrogenation of the C=C bond	-58	-22
CCC(O)=CC(C)=O + methylamine (CN) → CCC(O)=CC(C)=NC + water (O)	imine formation with methylamine	-3	4
CCC(O)=CC(C)=O + hydrogen ([H][H]) → CCC(O)=CC(C)O	hydrogenation of the C=O bond	-12	26
CCC(O)=CC(C)=O + chlorine (ClCl) → CC(=O)C=C(O)C(C)Cl + hydrogen chloride (Cl)	chlorination of a saturated carbon	-118	-114
CCC(O)=CC(C)=O + hydrogen chloride (Cl) → CCC(O)C(Cl)C(C)=O	addition of hydrogen chloride to the C=C bond	14	58
CCC(O)=CC(C)=O + methanol (CO) → CCC(O)=CC(C)(O)OC	addition of methanol to the carbonyl group	11	68
COc1ccc(CC(CO)CO)cc1 → COc1ccc(CC(C=O)CO)cc1 + hydrogen ([H][H])	loss of hydrogen from the alcohol	73	35
COc1ccc(CC(CO)CO)cc1 + nitric acid (O[N+](=O)[O-]) → COc1ccc(CC(CO)CO)c([N+](=O)[O-])c1 + water (O)	nitration of the aromatic ring with nitric acid	-120	-112
COc1ccc(CC(CO)CO)cc1 + chlorine (ClCl) → COc1ccc(CC(CO)CO)c(Cl)c1 + hydrogen chloride (Cl)	chlorination of the aromatic ring	-127	-123
COc1ccc(CC(CO)CO)cc1 + chlorine (ClCl) → OCC(CO)Cc1ccc(OCCl)cc1 + hydrogen chloride (Cl)	chlorination of a saturated carbon	-126	-122
COc1ccc(CC(CO)CO)cc1 + chlorine (ClCl) → COc1ccc(CC(Cl)(CO)CO)cc1 + hydrogen chloride (Cl)	chlorination of a saturated carbon	-142	-138
COc1ccc(CC(CO)CO)cc1 + chlorine (ClCl) → COc1ccc(CC(CO)CO)cc1Cl + hydrogen chloride (Cl)	chlorination of the aromatic ring	-114	-112
COc1ccc(CC(CO)CO)cc1 → C=C(CO)Cc1ccc(OC)cc1 + water (O)	loss of water	36	-13
COc1ccc(CC(CO)CO)cc1 + methane (C) → CCc1ccc(OC)cc1 + OCCCO	exchange of groups with methane	21	8
COC(=O)CC(=O)c1ccc(C(F)(F)F)cc1 + methanol (CO) → COC(=O)CC(O)(OC)c1ccc(C(F)(F)F)cc1	addition of methanol to the carbonyl group	-55	2
COC(=O)CC(=O)c1ccc(C(F)(F)F)cc1 + methane (C) → COC(=O)CC=O + Cc1ccc(C(F)(F)F)cc1	exchange of groups with methane	38	21
COC(=O)CC(=O)c1ccc(C(F)(F)F)cc1 + hydrogen cyanide (C#N) → COC(=O)CC(O)(C#N)c1ccc(C(F)(F)F)cc1	addition of hydrogen cyanide to the carbonyl group	-48	1
COC(=O)CC(=O)c1ccc(C(F)(F)F)cc1 + nitric acid (O[N+](=O)[O-]) → COC(=O)CC(=O)c1ccc(C(F)(F)F)c([N+](=O)[O-])c1 + water (O)	nitration of the aromatic ring with nitric acid	-87	-79
COC(=O)CC(=O)c1ccc(C(F)(F)F)cc1 + water (O) → COC(=O)CC(O)(O)c1ccc(C(F)(F)F)cc1	hydration of the carbonyl group	-35	15
COC(=O)CC(=O)c1ccc(C(F)(F)F)cc1 + methane (C) → COC(=O)CC(=O)c1ccc(C)cc1 + fluoroform (FC(F)F)	exchange of groups with methane	16	5
COC(=O)CC(=O)c1ccc(C(F)(F)F)cc1 + hydroxylamine (NO) → COC(=O)CC(=NO)c1ccc(C(F)(F)F)cc1 + water (O)	oxime formation	-48	-41
COC(=O)CC(=O)c1ccc(C(F)(F)F)cc1 + nitric acid (O[N+](=O)[O-]) → COC(=O)CC(=O)c1ccc(C(F)(F)F)cc1[N+](=O)[O-] + water (O)	nitration of the aromatic ring with nitric acid	-99	-92
Cc1c[nH]c(Cc2ccccc2)n1 + nitric acid (O[N+](=O)[O-]) → Cc1c[nH]c(Cc2ccccc2[N+](=O)[O-])n1 + water (O)	nitration of the aromatic ring with nitric acid	-128	-119
Cc1c[nH]c(Cc2ccccc2)n1 + chlorine (ClCl) → ClCc1c[nH]c(Cc2ccccc2)n1 + hydrogen chloride (Cl)	chlorination of a saturated carbon	-114	-111
Cc1c[nH]c(Cc2ccccc2)n1 + chlorine (ClCl) → Cc1nc(Cc2ccccc2)[nH]c1Cl + hydrogen chloride (Cl)	chlorination of the aromatic ring	-113	-111
Cc1c[nH]c(Cc2ccccc2)n1 + chlorine (ClCl) → Cc1c[nH]c(C(Cl)c2ccccc2)n1 + hydrogen chloride (Cl)	chlorination of a saturated carbon	-115	-112
Cc1c[nH]c(Cc2ccccc2)n1 + chlorine (ClCl) → Cc1c[nH]c(Cc2cccc(Cl)c2)n1 + hydrogen chloride (Cl)	chlorination of the aromatic ring	-122	-120
Cc1c[nH]c(Cc2ccccc2)n1 + methane (C) → Cc1c[nH]c(C)n1 + toluene (Cc1ccccc1)	exchange of groups with methane	13	-2
Cc1c[nH]c(Cc2ccccc2)n1 + nitric acid (O[N+](=O)[O-]) → Cc1c[nH]c(Cc2ccc([N+](=O)[O-])cc2)n1 + water (O)	nitration of the aromatic ring with nitric acid	-127	-120
[N-]=[N+]=NC=CCF + hydrogen bromide (Br) → [N-]=[N+]=NC(Br)CCF	addition of hydrogen bromide to the C=C bond	-69	-23
[N-]=[N+]=NC=CCF + water (O) → [N-]=[N+]=NCC(O)CF	addition of water to the C=C bond	-39	10
[N-]=[N+]=NC=CCF + methane (C) → C=CN=[N+]=[N-] + CCF	exchange of groups with methane	10	3
[N-]=[N+]=NC=CCF + hydrogen chloride (Cl) → [N-]=[N+]=NCC(Cl)CF	addition of hydrogen chloride to the C=C bond	-49	-3
[N-]=[N+]=NC=CCF + bromine (BrBr) → [N-]=[N+]=NC(Br)C(Br)CF	addition of bromine to the C=C bond	-103	-54
[N-]=[N+]=NC=CCF + acetylene (C#C) → FCC=Cn1ccnn1	addition of acetylene to the azide	-268	-214
[N-]=[N+]=NC=CCF + hydrogen ([H][H]) → NC=CCF + nitrogen (N#N)	reduction of the azide with hydrogen	-335	-342
[N-]=[N+]=NC=CCF + hydrogen chloride (Cl) → [N-]=[N+]=NC(Cl)CCF	addition of hydrogen chloride to the C=C bond	-61	-16
CC(=O)Cc1cccc(C)c1 + nitric acid (O[N+](=O)[O-]) → CC(=O)Cc1cccc(C)c1[N+](=O)[O-] + water (O)	nitration of the aromatic ring with nitric acid	-118	-107
CC(=O)Cc1cccc(C)c1 + methanol (CO) → COC(C)(O)Cc1cccc(C)c1	addition of methanol to the carbonyl group	-38	21
CC(=O)Cc1cccc(C)c1 + hydroxylamine (NO) → CC(Cc1cccc(C)c1)=NO + water (O)	oxime formation	-47	-41
CC(=O)Cc1cccc(C)c1 + methane (C) → acetone (CC(C)=O) + Cc1cccc(C)c1	exchange of groups with methane	10	-2
CC(=O)Cc1cccc(C)c1 + methylamine (CN) → CN=C(C)Cc1cccc(C)c1 + water (O)	imine formation with methylamine	-3	2
CC(=O)Cc1cccc(C)c1 + hydrogen cyanide (C#N) → Cc1cccc(CC(C)(O)C#N)c1	addition of hydrogen cyanide to the carbonyl group	-53	-2
CC(=O)Cc1cccc(C)c1 + nitric acid (O[N+](=O)[O-]) → CC(=O)Cc1cc(C)cc([N+](=O)[O-])c1 + water (O)	nitration of the aromatic ring with nitric acid	-129	-122
CC(=O)Cc1cccc(C)c1 + chlorine (ClCl) → CC(=O)Cc1cccc(C)c1Cl + hydrogen chloride (Cl)	chlorination of the aromatic ring	-126	-120
CC(=O)c1cscc1CO + chlorine (ClCl) → O=C(CCl)c1cscc1CO + hydrogen chloride (Cl)	chlorination of a saturated carbon	-100	-97
CC(=O)c1cscc1CO + methylamine (CN) → CN=C(C)c1cscc1CO + water (O)	imine formation with methylamine	-5	0
CC(=O)c1cscc1CO + methane (C) → CC(=O)c1cscc1C + methanol (CO)	exchange of groups with methane	30	19
CC(=O)c1cscc1CO + chlorine (ClCl) → CC(=O)c1cscc1C(O)Cl + hydrogen chloride (Cl)	chlorination of a saturated carbon	-138	-134
CC(=O)c1cscc1CO + water (O) → CC(O)(O)c1cscc1CO	hydration of the carbonyl group	-6	45
CC(=O)c1cscc1CO + methane (C) → ethane (CC) + O=Cc1cscc1CO	exchange of groups with methane	39	36
CC(=O)c1cscc1CO + chlorine (ClCl) → CC(=O)c1csc(Cl)c1CO + hydrogen chloride (Cl)	chlorination of the aromatic ring	-104	-103
CC(=O)c1cscc1CO + nitric acid (O[N+](=O)[O-]) → CC(=O)c1csc([N+](=O)[O-])c1CO + water (O)	nitration of the aromatic ring with nitric acid	-94	-88
C=C(C=CS(C)(=O)=O)c1ccc(OC)cc1 + methane (C) → C=C(C)c1ccc(OC)cc1 + C=CS(C)(=O)=O	exchange of groups with methane	38	26
C=C(C=CS(C)(=O)=O)c1ccc(OC)cc1 + chlorine (ClCl) → C=C(C=CS(=O)(=O)CCl)c1ccc(OC)cc1 + hydrogen chloride (Cl)	chlorination of a saturated carbon	-97	-94
C=C(C=CS(C)(=O)=O)c1ccc(OC)cc1 + chlorine (ClCl) → C=C(C=CS(C)(=O)=O)c1ccc(OC)cc1Cl + hydrogen chloride (Cl)	chlorination of the aromatic ring	-121	-118
C=C(C=CS(C)(=O)=O)c1ccc(OC)cc1 + nitric acid (O[N+](=O)[O-]) → C=C(C=CS(C)(=O)=O)c1ccc(OC)cc1[N+](=O)[O-] + water (O)	nitration of the aromatic ring with nitric acid	-114	-107
C=C(C=CS(C)(=O)=O)c1ccc(OC)cc1 + water (O) → C=C(CC(O)S(C)(=O)=O)c1ccc(OC)cc1	addition of water to the C=C bond	-38	12
C=C(C=CS(C)(=O)=O)c1ccc(OC)cc1 + hydrogen ([H][H]) → COc1ccc(C(C)C=CS(C)(=O)=O)cc1	hydrogenation of the C=C bond	-102	-66
C=C(C=CS(C)(=O)=O)c1ccc(OC)cc1 + bromine (BrBr) → C=C(c1ccc(OC)cc1)C(Br)C(Br)S(C)(=O)=O	addition of bromine to the C=C bond	-83	-32
C=C(C=CS(C)(=O)=O)c1ccc(OC)cc1 + hydrogen chloride (Cl) → COc1ccc(C(C=CS(C)(=O)=O)CCl)cc1	addition of hydrogen chloride to the C=C bond	-36	9
ClC=Cc1ccncc1 + hydrogen chloride (Cl) → ClCC(Cl)c1ccncc1	addition of hydrogen chloride to the C=C bond	-51	-5
ClC=Cc1ccncc1 + hydrogen chloride (Cl) → ClC(Cl)Cc1ccncc1	addition of hydrogen chloride to the C=C bond	-47	-1
ClC=Cc1ccncc1 + chlorine (ClCl) → ClC=Cc1ccncc1Cl + hydrogen chloride (Cl)	chlorination of the aromatic ring	-118	-115
ClC=Cc1ccncc1 + chlorine (ClCl) → ClC=Cc1ccnc(Cl)c1 + hydrogen chloride (Cl)	chlorination of the aromatic ring	-128	-126
ClC=Cc1ccncc1 + water (O) → OC(CCl)c1ccncc1	addition of water to the C=C bond	-42	7
ClC=Cc1ccncc1 + nitric acid (O[N+](=O)[O-]) → O=[N+]([O-])c1cc(C=CCl)ccn1 + water (O)	nitration of the aromatic ring with nitric acid	-119	-113
ClC=Cc1ccncc1 + hydrogen bromide (Br) → ClCC(Br)c1ccncc1	addition of hydrogen bromide to the C=C bond	-61	-15
ClC=Cc1ccncc1 + 1,3-butadiene (C=CC=C) → ClC1CC=CCC1c1ccncc1	Diels-Alder reaction with 1,3-butadiene	-169	-106
CC(=O)NCC(=O)C(=O)O + hydrogen cyanide (C#N) → CC(=O)NCC(O)(C#N)C(=O)O	addition of hydrogen cyanide to the carbonyl group	-69	-17
CC(=O)NCC(=O)C(=O)O + methylamine (CN) → CN=C(CNC(C)=O)C(=O)O + water (O)	imine formation with methylamine	-36	-28
CC(=O)NCC(=O)C(=O)O + methanol (CO) → COC(=O)C(=O)CNC(C)=O + water (O)	esterification with methanol	-18	-13
CC(=O)NCC(=O)C(=O)O + water (O) → CC(=O)NCC(O)(O)C(=O)O	hydration of the carbonyl group	-49	3
CC(=O)NCC(=O)C(=O)O + methylamine (CN) → CNC(=O)C(=O)CNC(C)=O + water (O)	condensation of the acid with methylamine	-51	-49
CC(=O)NCC(=O)C(=O)O + water (O) → acetic acid (CC(=O)O) + NCC(=O)C(=O)O	hydrolysis of the C(=O)-N bond	19	13
CC(=O)NCC(=O)C(=O)O → CC(=O)NCC=O + carbon dioxide (O=C=O)	loss of carbon dioxide	-35	-80
CC(=O)NCC(=O)C(=O)O + hydrogen ([H][H]) → CC(=O)NCC(O)C(=O)O	hydrogenation of the C=O bond	-105	-63
COc1ccc(C(=O)O)cn1 + methane (C) → COc1ccc(C)cn1 + formic acid (O=CO)	exchange of groups with methane	45	34
COc1ccc(C(=O)O)cn1 + chlorine (ClCl) → COc1ccc(C(=O)O)c(Cl)n1 + hydrogen chloride (Cl)	chlorination of the aromatic ring	-106	-103
COc1ccc(C(=O)O)cn1 + nitric acid (O[N+](=O)[O-]) → COc1ccc(C(=O)O)c([N+](=O)[O-])n1 + water (O)	nitration of the aromatic ring with nitric acid	-95	-89
COc1ccc(C(=O)O)cn1 + chlorine (ClCl) → COc1cc(Cl)c(C(=O)O)cn1 + hydrogen chloride (Cl)	chlorination of the aromatic ring	-100	-98
COc1ccc(C(=O)O)cn1 + methanol (CO) → COC(=O)c1ccc(OC)nc1 + water (O)	esterification with methanol	-20	-16
COc1ccc(C(=O)O)cn1 → 2-methoxypyridine (COc1ccccn1) + carbon dioxide (O=C=O)	loss of carbon dioxide	-15	-59
COc1ccc(C(=O)O)cn1 + nitric acid (O[N+](=O)[O-]) → COc1cc([N+](=O)[O-])c(C(=O)O)cn1 + water (O)	nitration of the aromatic ring with nitric acid	-85	-79
COc1ccc(C(=O)O)cn1 + methylamine (CN) → CNC(=O)c1ccc(OC)nc1 + water (O)	condensation of the acid with methylamine	-23	-20